Proton affinities of NS(=O)(=O)c1ccno1, calculated (gas phase, 298.15 K, from a machine-learned potential, ±0.02 eV)

ion formed: atom | proton affinity (eV)
- NS(=O)(=O)c1cc[nH+]o1: N | 8.539
- NS(=O)(=[OH+])c1ccno1: O | 7.900